## Conformers, computed (isolated molecules, atoms numbered as in the SMILES, hydrogens last, from a machine-learned potential, ±0.1 kcal/mol)

### O=C1OC[C@@H]([C@@H]2CO2)[C@H]1[N+](=O)[O-]

conformer: shape, energy above the lowest (kcal/mol)
1: C4-C5-C6-C7 36°; C5-C9-N10-O11 75°, 0.00
2: C4-C5-C6-C7 -93°; C5-C9-N10-O11 -119°, 0.13
3: C4-C5-C6-C7 25°; C5-C9-N10-O11 -102°, 0.90
4: C4-C5-C6-C7 -97°; C5-C9-N10-O11 72°, 2.43
5: C4-C5-C6-C7 149°; C5-C9-N10-O11 111°, 6.53

### NC=C=CC1CCC1

1: H9-N1-C2-C3 -17°; C3-C4-C5-C6 106°, 0.00
2: H9-N1-C2-C3 -16°; C3-C4-C5-C6 -129°, 0.04
3: H9-N1-C2-C3 141°; C3-C4-C5-C6 132°, 1.18
4: H9-N1-C2-C3 -142°; C3-C4-C5-C6 -170°, 2.03